Torsional energies (calculated, isolated molecules, the rest relaxed at each angle, atoms numbered as in the SMILES, hydrogens last, machine-learned potential, ±0.1 kcal/mol):

**ClC#CCc1ccccc1**

C3-C4-C5-C6 angle (degrees)  relative energy (kcal/mol)
0                            0.0
30                           0.1
60                           0.3
90                           0.4
120                          0.3
150                          0.1
180                          0.0
210                          0.1
240                          0.3
270                          0.4
300                          0.3
330                          0.1

**Br[C@@H]1C[C@@H]1/C=C/C1CCC1**

C3-C4-C5-C6 angle (degrees)  relative energy (kcal/mol)
0                            1.3
30                           0.9
60                           1.8
90                           2.3
120                          0.7
150                          0.0
180                          1.2
210                          2.5
240                          2.5
270                          4.1
300                          4.3
330                          2.3

**CS(=O)(=O)CN**

C1-S2-C5-N6 angle (degrees)  relative energy (kcal/mol)
0                            5.6
30                           3.3
60                           0.7
90                           1.2
120                          2.8
150                          1.2
180                          0.0
210                          1.2
240                          2.8
270                          1.2
300                          0.7
330                          3.3

**C=C(C)C1=C[C@@H](C(F)(F)F)C1**

C1-C2-C4-C5 angle (degrees)  relative energy (kcal/mol)
0                            3.1
30                           3.0
60                           4.0
90                           5.7
120                          4.9
150                          1.4
180                          0.0
210                          1.6
240                          5.0
270                          5.7
300                          4.1
330                          3.1

**OCC1C=CCC=C1**

O1-C2-C3-C4 angle (degrees)  relative energy (kcal/mol)
0                            6.1
30                           2.8
60                           0.0
90                           1.5
120                          3.2
150                          1.0
180                          0.2
210                          1.0
240                          3.2
270                          1.5
300                          0.0
330                          2.8